Bond lengths and angles, calculated (isolated molecules, atoms numbered as in the SMILES, hydrogens last):

**O=C(Nc1ccccc1)c1nc2c(s1)CCC2**

bond	length (Å)
O1=C2	1.219
C2-N3	1.357
N3-C4	1.403
C4:C5	1.395
C5:C6	1.391
C6:C7	1.389
C7:C8	1.391
C8:C9	1.386
C2-C10	1.488
C10:N11	1.309
N11:C12	1.363
C12:C13	1.364
C13:S14	1.706
C13-C15	1.496
C15-C16	1.553
C16-C17	1.548
C9:C4	1.397
S14:C10	1.728
C17-C12	1.497

angle	value (degrees)
O1-C2-N3	126.9
O1-C2-C10	120.9
N3-C2-C10	112.2
C2-N3-C4	128.5
N3-C4-C5	123.1
N3-C4-C9	117.0
C5-C4-C9	119.9
C4-C5-C6	119.1
C5-C6-C7	121.3
C6-C7-C8	119.3
C7-C8-C9	120.2
C8-C9-C4	120.3
C2-C10-N11	124.7
C2-C10-S14	119.1

**OCc1ccc(Br)o1**

bond	length (Å)
O1-C2	1.419
C2-C3	1.483
C3:C4	1.355
C4:C5	1.434
C5:C6	1.353
C6-Br7	1.851
C6:O8	1.353
O8:C3	1.373

angle	value (degrees)
O1-C2-C3	113.0
C2-C3-C4	134.6
C2-C3-O8	115.5
C4-C3-O8	109.9
C3-C4-C5	106.9
C4-C5-C6	105.2
C5-C6-Br7	131.7
C5-C6-O8	111.7
Br7-C6-O8	116.5
C6-O8-C3	106.3

**CC(C)N1CC[C@@H](O)CC1=O**

bond	length (Å)
C1-C2	1.523
C2-C3	1.521
C2-N4	1.470
N4-C5	1.460
C5-C6	1.516
C6-C7	1.512
C7-O8	1.424
C7-C9	1.514
C9-C10	1.518
C10=O11	1.223
C10-N4	1.365

angle	value (degrees)
C1-C2-C3	111.9
C1-C2-N4	111.1
C3-C2-N4	111.7
C2-N4-C5	117.3
C2-N4-C10	116.5
C5-N4-C10	122.9
N4-C5-C6	112.7
C5-C6-C7	110.1
C6-C7-O8	106.6
C6-C7-C9	108.6
O8-C7-C9	111.4
C7-C9-C10	114.9
C9-C10-O11	119.3
C9-C10-N4	117.9

**CCc1cc(C(C)C)c2cnccc2c1**

bond	length (Å)
C1-C2	1.528
C2-C3	1.503
C3:C4	1.420
C4:C5	1.373
C5-C6	1.515
C6-C7	1.532
C6-C8	1.524
C5:C9	1.432
C9:C10	1.420
C10:N11	1.315
N11:C12	1.358
C12:C13	1.369
C13:C14	1.413
C14:C15	1.416
C15:C3	1.369
C14:C9	1.415

angle	value (degrees)
C1-C2-C3	111.9
C2-C3-C4	119.2
C2-C3-C15	121.7
C4-C3-C15	119.1
C3-C4-C5	122.8
C4-C5-C6	121.7
C4-C5-C9	118.0
C6-C5-C9	120.3
C5-C6-C7	110.3
C5-C6-C8	113.6
C7-C6-C8	109.7
C5-C9-C10	123.4
C5-C9-C14	119.7
C10-C9-C14	116.9

**NCc1csc(C(F)F)c1NS(=O)(=O)c1nccnn1**

bond	length (Å)
N1-C2	1.469
C2-C3	1.501
C3:C4	1.364
C4:S5	1.706
S5:C6	1.718
C6-C7	1.490
C7-F8	1.365
C7-F9	1.359
C6:C10	1.372
C10-N11	1.417
N11-S12	1.623
S12=O13	1.422
S12=O14	1.420
S12-C15	1.800
C15:N16	1.334
N16:C17	1.321
C17:C18	1.398
C18:N19	1.325
N19:N20	1.335
C10:C3	1.435
N20:C15	1.322

angle	value (degrees)
N1-C2-C3	110.1
C2-C3-C4	124.5
C2-C3-C10	124.4
C4-C3-C10	111.0
C3-C4-S5	113.0
C4-S5-C6	91.9
S5-C6-C7	119.3
S5-C6-C10	111.1
C7-C6-C10	129.4
C6-C7-F8	109.3
C6-C7-F9	110.8
F8-C7-F9	106.0
C6-C10-N11	126.5
C6-C10-C3	113.0